Vibrations of N[C@H]1CCCCC[C@@H]2[C@@H]1CCC[C@@H]2N, C12H24N2, calculated (gas phase, harmonic)

Frequencies (harmonic, cm-1): 78, 84, 136, 172, 191, 220, 244, 261, 264, 278, 310, 324, 344, 367, 380, 407, 432, 458, 500, 510, 545, 571, 675, 754, 810, 814, 845, 860, 869, 877, 890, 905, 935, 955, 960, 973, 995, 1025, 1048, 1058, 1077, 1091, 1093, 1103, 1107, 1120, 1133, 1159, 1171, 1182, 1208, 1228, 1238, 1254, 1271, 1280, 1294, 1305, 1307, 1315, 1339, 1351, 1372, 1376, 1380, 1385, 1387, 1393, 1397, 1400, 1401, 1413, 1419, 1422, 1486, 1489, 1493, 1495, 1497, 1504, 1508, 1523, 1656, 1662, 2945, 2955, 2978, 2982, 3011, 3013, 3014, 3019, 3030, 3037, 3041, 3042, 3059, 3060, 3061, 3069, 3072, 3088, 3089, 3098, 3488, 3497, 3572, 3580
Zero-point energy: 938 kJ/mol
Entropy at 298.15 K (vibrations below 60 cm^-1 counted as 60): 468.9 J/(mol K)
Rotational constants (GHz): 1.012, 0.535, 0.396